Reaction enthalpies from bond strengths, calculated (isolated molecules, 298.15 K, bond dissociation enthalpies in kJ/mol, from a machine-learned potential, ±2 kJ/mol)

CC(C)C(CN)CCN + O (water) -> CC(C)C(CO)CCN + N (ammonia); broken C-N in CC(C)C(CN)CCN 353, O-H in O (water) 496; formed C-O in CC(C)C(CO)CCN 396, N-H in N (ammonia) 449; ΔH 849 - 845 = 4 kJ/mol